Bond dissociation enthalpy by substituent (computed, isolated molecules, 298.15 K, from a machine-learned potential, ±0.02 eV):

substituent: molecule | product | bond dissociation enthalpy (eV)
H: CCCc1ccc([N+](=O)[O-])cc1 | CC[CH]c1ccc([N+](=O)[O-])cc1 + [H] | 3.783
amino: NCCCc1ccc([N+](=O)[O-])cc1 | NCC[CH]c1ccc([N+](=O)[O-])cc1 + [H] | 3.785
dimethylamino: CN(C)CCCc1ccc([N+](=O)[O-])cc1 | CN(C)CC[CH]c1ccc([N+](=O)[O-])cc1 + [H] | 3.819
carbamoyl: NC(=O)CCCc1ccc([N+](=O)[O-])cc1 | NC(=O)CC[CH]c1ccc([N+](=O)[O-])cc1 + [H] | 3.844
cyano: N#CCCCc1ccc([N+](=O)[O-])cc1 | N#CCC[CH]c1ccc([N+](=O)[O-])cc1 + [H] | 3.864
formyl: O=CCCCc1ccc([N+](=O)[O-])cc1 | O=CCC[CH]c1ccc([N+](=O)[O-])cc1 + [H] | 3.896

ethynyl: C#CCCCCC | C#C[CH2] + [CH2]CCC | 3.403
methylthio: CCCCCSC | [CH2]CCC + [CH2]SC | 3.526
formyl: CCCCCC=O | [CH2]CCC + [CH2]C=O | 3.580
acetamido: CCCCCNC(C)=O | [CH2]CCC + [CH2]NC(C)=O | 3.599
cyano: CCCCCC#N | [CH2]CCC + [CH2]C#N | 3.621
hydroxy: CCCCCO | [CH2]CCC + [CH2]O | 3.728
cyclopropyl: CCCCCC1CC1 | [CH2]CCC + [CH2]C1CC1 | 3.734
hydroxymethyl: CCCCCCO | [CH2]CCC + [CH2]CO | 3.858
benzyl: CCCCCCc1ccccc1 | [CH2]CCC + [CH2]Cc1ccccc1 | 3.879
bromo: CCCCCBr | [CH2]CCC + [CH2]Br | 3.894
fluoro: CCCCCF | [CH2]CCC + [CH2]F | 3.984
trifluoromethyl: CCCCCC(F)(F)F | [CH2]CCC + [CH2]C(F)(F)F | 4.038